Computed electron affinities of radicals (gas phase, 298.15 K, machine-learned potential, ±0.5 kcal/mol)

radical: anion, electron affinity (kcal/mol)
COC(COC(F)(F)F)=NC[NH]: COC(COC(F)(F)F)=NC[NH-], 34.9
CC(=O)OCC(C)[CH]C#N: CC(=O)OCC(C)[CH-]C#N, 39.0
[CH2]C(=O)OCC(C)CC#N: [CH2-]C(=O)OCC(C)CC#N, 51.0
[CH2]S(=O)(=O)c1cccc(N(C)C)n1: [CH2-]S(=O)(=O)c1cccc(N(C)C)n1, 52.4
[S]CCCS: [S-]CCCS, 53.6
CNC(=O)[CH]P(C)(C)=O: CNC(=O)[CH-]P(C)(C)=O, 55.1
[CH2]S(=O)(=O)c1csc(Cc2ccccc2)n1: [CH2-]S(=O)(=O)c1csc(Cc2ccccc2)n1, 57.1
C[N]C(=O)CP(C)(C)=O: C[N-]C(=O)CP(C)(C)=O, 72.0